**Isomers, calculated (gas phase, 298.15 K, ±1.2 kJ/mol)**

C10H11ClN2O:

isomer: enthalpy above the lowest of these (kJ/mol)
- NCCC(=O)/N=C\c1ccc(Cl)cc1: 10.4
- NCCC(=O)/N=C/c1ccc(Cl)cc1: 0.0

C13H18N2OS:

- O=C(Cn1ccnc1)[C@@H]1C[C@@H]2CCCS[C@@H]2C1: 3.3
- O=C(Cn1ccnc1)[C@@H]1C[C@H]2CCCS[C@H]2C1: 2.2
- O=C(Cn1ccnc1)[C@@H]1C[C@@H]2CCCS[C@H]2C1: 0.3
- O=C(Cn1ccnc1)[C@@H]1C[C@H]2CCCS[C@@H]2C1: 0.0

C18H26N2OS:

- CC(C)(C)[C@@H]1C[C@H]2S[C@@H](NC(=O)c3ccccc3)C[C@@H]2CN1: 23.6
- CC(C)(C)[C@@H]1C[C@@H]2S[C@@H](NC(=O)c3ccccc3)C[C@H]2CN1: 7.7
- CC(C)(C)[C@@H]1C[C@@H]2S[C@H](NC(=O)c3ccccc3)C[C@H]2CN1: 2.2
- CC(C)(C)[C@@H]1C[C@@H]2S[C@@H](NC(=O)c3ccccc3)C[C@@H]2CN1: 0.0

C6H11NO2S2:

- NS(=O)(=O)[C@@H]1SC[C@@H]2CC[C@H]21: 70.7
- NS(=O)(=O)[C@@H]1SC[C@H]2CC[C@@H]21: 68.2
- NS(=O)(=O)[C@@H]1SC[C@@H]2CC[C@@H]21: 16.7
- NS(=O)(=O)[C@@H]1SC[C@H]2CC[C@H]21: 0.0

C11H18N6O2:

- CN(C)[C@@H]1CCCCN1/C=N\c1ncnn1C(=O)O: 42.9
- CN(C)[C@@H]1CCCCN1/C=N/c1ncnn1C(=O)O: 0.0

C11H12ClNO2:

- CC(=O)NCO/C=C/c1ccc(Cl)cc1: 2.7
- CC(=O)NCO/C=C\c1ccc(Cl)cc1: 0.0

C8H11BClN3O6:

- N#CN1C[C@@H](C=O)CC[C@@](Cl)([N+](=O)[O-])[C@@H]1OB(O)O: 13.7
- N#CN1C[C@@H](C=O)CC[C@](Cl)([N+](=O)[O-])[C@H]1OB(O)O: 6.0
- N#CN1C[C@@H](C=O)CC[C@@](Cl)([N+](=O)[O-])[C@H]1OB(O)O: 0.6
- N#CN1C[C@@H](C=O)CC[C@](Cl)([N+](=O)[O-])[C@@H]1OB(O)O: 0.0

C13H12F3N5O:

- CC(C)n1nc(C(F)(F)F)nc1/C=C\c1nnccc1C=O: 12.7
- CC(C)n1nc(C(F)(F)F)nc1/C=C/c1nnccc1C=O: 0.0